**Bond lengths and angles of CN(C)/C=C\C=C\S (computed, isolated molecules, atoms numbered as in the SMILES, hydrogens last)**

bond: length (Å)
C1-N2: 1.443
N2-C3: 1.449
N2-C4: 1.376
C4=C5: 1.355
C5-C6: 1.448
C6=C7: 1.345
C7-S8: 1.758
C1-H9: 1.097
C1-H10: 1.088
C1-H11: 1.087
C3-H12: 1.096
C3-H13: 1.088
C3-H14: 1.089
C4-H15: 1.083
C5-H16: 1.083
C6-H17: 1.080
C7-H18: 1.082
S8-H19: 1.338

angle: value (degrees)
C1-N2-C3: 114.5
C1-N2-C4: 120.8
C3-N2-C4: 116.0
N2-C4-C5: 132.2
C4-C5-C6: 131.4
C5-C6-C7: 122.2
C6-C7-S8: 121.3